## Acidities of CC(=O)NC(=O)C1CO1 (computed, gas phase, 298.15 K, ±0.5 kcal/mol)

| ion formed | atom | deprotonation enthalpy (kcal/mol) |
| --- | --- | --- |
| CC(=O)[N-]C(=O)C1CO1 | N | 345.3 |
| [CH2-]C(=O)NC(=O)C1CO1 | C | 358.9 |
| CC(=O)NC(=O)[C-]1CO1 | C | 370.4 |